Computed deprotonation enthalpies (isolated molecules, 298.15 K, ±0.02 eV)

CC(C)CC(=O)NCCc1ccccc1

| ion formed | atom | deprotonation enthalpy (eV) |
| --- | --- | --- |
| CC(C)CC(=O)[N-]CCc1ccccc1 | N | 15.427 |
| CC(C)[CH-]C(=O)NCCc1ccccc1 | C | 16.092 |

CC(C)CC(=O)NCO

| ion formed | atom | deprotonation enthalpy (eV) |
| --- | --- | --- |
| CC(C)CC(=O)[N-]CO | N | 15.259 |
| CC(C)CC(=O)NC[O-] | O | 15.739 |
| CC(C)[CH-]C(=O)NCO | C | 15.896 |

CC(C)CC(=O)NCOc1ccccc1

| ion formed | atom | deprotonation enthalpy (eV) |
| --- | --- | --- |
| CC(C)CC(=O)[N-]COc1ccccc1 | N | 15.123 |
| CC(C)[CH-]C(=O)NCOc1ccccc1 | C | 16.016 |

CC(C)CC(=O)NC[N+](=O)[O-]

| ion formed | atom | deprotonation enthalpy (eV) |
| --- | --- | --- |
| CC(C)CC(=O)[N-]C[N+](=O)[O-] | N | 14.867 |
| CC(C)CC(=O)N[CH-][N+](=O)[O-] | C | 14.938 |
| CC(C)[CH-]C(=O)NC[N+](=O)[O-] | C | 15.671 |